## Geometry and vibrations, computed (isolated molecules, Å, at the energy minimum)

### CC[C@@]1(Cn2cnnc2)C[C@H](C)C[C@H]1C(C)=O, C13H21N3O

38
C13H21N3O
H -3.60 -1.65 -1.78
C 1.42 0.63 0.04
H 1.07 1.62 0.34
H 2.40 0.48 0.50
H 2.94 -1.51 1.17
C -2.72 -1.04 -1.92
C -1.87 -1.10 -0.68
C 1.79 1.93 -2.12
N -0.94 0.93 2.10
H -3.01 -0.01 -2.12
H -2.92 0.13 1.84
H 1.86 1.86 -3.20
H -0.40 0.68 -2.62
C 0.96 -1.85 0.31
N -2.72 2.22 2.20
C -0.69 -0.16 -0.62
H 0.46 2.52 2.47
C -0.11 -0.24 1.89
C 0.10 0.01 -1.93
H 2.74 2.32 -1.74
H 1.31 -1.99 -0.71
C 1.48 0.58 -1.50
C -0.57 2.22 2.34
H 0.75 -0.15 2.57
C 0.39 -0.42 0.45
H 2.26 -0.13 -1.80
H 1.01 2.65 -1.87
C 2.09 -2.19 1.27
H 1.77 -2.17 2.31
H 0.14 -2.56 0.46
H 0.22 -0.95 -2.43
H 2.46 -3.19 1.07
O -2.16 -1.82 0.25
C -2.30 1.00 2.02
H -0.69 -1.11 2.19
N -1.61 3.01 2.40
H -1.14 0.82 -0.39
H -2.15 -1.39 -2.78

Harmonic vibrations (cm^-1): 32, 39, 55, 67, 96, 99, 126, 136, 156, 187, 216, 223, 252, 271, 301, 309, 336, 356, 365, 387, 435, 494, 526, 590, 608, 636, 657, 692, 725, 760, 792, 833, 838, 850, 869, 897, 906, 932, 956, 964, 969, 999, 1012, 1026, 1040, 1047, 1054, 1075, 1093, 1119, 1122, 1162, 1176, 1202, 1214, 1218, 1228, 1252, 1258, 1267, 1294, 1312, 1329, 1348, 1360, 1369, 1380, 1382, 1386, 1398, 1402, 1417, 1419, 1433, 1470, 1484, 1488, 1494, 1497, 1503, 1503, 1508, 1511, 1515, 1519, 1563, 1754, 2989, 3027, 3033, 3043, 3044, 3045, 3048, 3055, 3071, 3092, 3096, 3097, 3105, 3110, 3115, 3118, 3122, 3132, 3164, 3264, 3269
Zero-point energy: 208.1 kcal/mol
Entropy at 298.15 K (vibrations below 60 cm^-1 counted as 60): 554.8 J/(mol K)
Rotational constants (GHz): 0.542, 0.394, 0.360

### CC[C@@]1(F)[C@H](N(C)C)SCO[C@H]2CCN[C@@H]3CCC[C@@]231, C15H27FN2OS

47
C15H27FN2OS
C 1.85 -1.87 -2.60
C 2.61 0.32 -3.17
H -2.87 1.24 -0.07
N -2.30 -0.99 1.56
H -1.25 1.44 -1.34
H -3.16 -0.90 2.07
H -2.97 0.17 -2.46
H 2.61 -0.01 -4.21
O 1.74 0.02 2.38
H 2.35 1.38 -3.15
C -0.19 -1.30 2.89
H 1.78 -2.12 -3.66
S 2.83 -0.55 -0.06
H -2.73 -0.72 -0.95
H 3.62 0.20 -2.77
C -0.05 -0.19 -0.59
C -2.46 1.46 0.91
C 2.69 0.46 1.42
H -0.47 -0.61 3.69
C 0.61 -0.61 1.80
H 1.53 1.13 -1.15
H 1.11 -2.44 -2.06
H -3.29 1.73 1.56
H -2.01 -1.31 -2.44
N 1.61 -0.44 -2.45
C 1.41 0.04 -1.10
H 0.46 2.06 1.94
H -1.45 3.16 -0.04
H -0.45 0.50 -2.58
C -0.00 1.85 0.97
F -0.27 -1.57 -0.58
C -1.42 -1.96 2.25
H 2.85 -2.17 -2.25
H -1.50 3.25 1.70
C -1.67 0.31 1.50
H 0.67 2.23 0.21
C -2.26 -0.41 -1.88
C -1.00 0.42 -1.64
H 0.98 -1.42 1.17
C -0.25 0.32 0.87
H -1.06 -2.69 1.52
C -1.38 2.57 0.87
H 2.49 1.49 1.12
H -1.99 -2.50 3.00
H 0.44 -2.06 3.34
H -1.45 0.67 2.51
H 3.67 0.42 1.90

Harmonic vibrations (cm^-1): 45, 72, 91, 126, 148, 157, 159, 191, 198, 218, 226, 230, 244, 250, 255, 268, 279, 289, 292, 316, 326, 356, 397, 398, 421, 431, 438, 470, 522, 535, 550, 585, 604, 640, 696, 732, 750, 768, 774, 798, 810, 828, 854, 896, 918, 927, 931, 935, 959, 986, 1005, 1011, 1031, 1050, 1053, 1066, 1069, 1082, 1089, 1106, 1123, 1124, 1135, 1156, 1162, 1179, 1187, 1194, 1197, 1202, 1223, 1243, 1247, 1262, 1270, 1278, 1292, 1297, 1316, 1327, 1335, 1339, 1347, 1350, 1386, 1388, 1399, 1407, 1416, 1421, 1445, 1447, 1450, 1473, 1476, 1486, 1492, 1502, 1503, 1504, 1508, 1510, 1514, 1519, 1520, 1524, 1530, 1538, 2911, 2978, 2981, 3042, 3043, 3050, 3053, 3057, 3065, 3071, 3075, 3080, 3085, 3086, 3088, 3090, 3100, 3108, 3115, 3116, 3117, 3129, 3132, 3140, 3148, 3178, 3524
Zero-point energy: 262.4 kcal/mol
Entropy at 298.15 K (vibrations below 60 cm^-1 counted as 60): 576.7 J/(mol K)
Rotational constants (GHz): 0.456, 0.309, 0.261